Molecules relaxed and distorted: computed positions (Å); atoms in the order of the SMILES, hydrogens last

**COc1ccc(C[C@@](O)(C#N)C(N)=O)cc1**

Relaxed:
atom  x (Å)   y (Å)   z (Å)
C1    -0.635  -4.428  -1.314
O2    -0.790  -3.174  -1.951
C3    -0.250  -2.096  -1.324
C4    -0.428  -0.870  -1.967
C5    0.087   0.284   -1.404
C6    0.791   0.249   -0.198
C7    1.318   1.511   0.421
C8    0.398   2.046   1.546
O9    0.358   1.160   2.620
C10   0.919   3.356   1.990
N11   1.321   4.409   2.247
C12   -1.046  2.229   1.021
N13   -1.241  3.218   0.125
O14   -1.901  1.451   1.390
C15   0.965   -0.981  0.427
C16   0.450   -2.152  -0.124
H17   -1.106  -4.430  -0.330
H18   0.418   -4.693  -1.213
H19   -1.130  -5.150  -1.954
H20   -0.968  -0.847  -2.902
H21   -0.058  1.230   -1.911
H22   1.441   2.287   -0.335
H23   2.289   1.343   0.886
H24   -0.542  0.796   2.609
H25   -2.187  3.398   -0.160
H26   -0.579  3.971   0.056
H27   1.506   -1.029  1.362
H28   0.605   -3.089  0.390

14.8 kcal/mol higher:
atom  x (Å)   y (Å)   z (Å)
C1    -0.628  -4.429  -1.301
O2    -0.808  -3.179  -1.945
C3    -0.243  -2.081  -1.278
C4    -0.449  -0.897  -1.968
C5    0.112   0.292   -1.393
C6    0.788   0.256   -0.197
C7    1.294   1.474   0.429
C8    0.405   2.037   1.519
O9    0.347   1.175   2.670
C10   0.928   3.374   1.980
N11   1.296   4.378   2.252
C12   -1.055  2.247   1.037
N13   -1.260  3.224   0.163
O14   -1.854  1.461   1.418
C15   0.948   -0.979  0.412
C16   0.439   -2.140  -0.127
H17   -1.128  -4.422  -0.319
H18   0.398   -4.698  -1.219
H19   -1.126  -5.153  -1.955
H20   -0.965  -0.856  -2.911
H21   -0.102  1.226   -1.902
H22   1.434   2.276   -0.337
H23   2.293   1.323   0.905
H24   -0.561  0.800   2.617
H25   -2.169  3.397   -0.147
H26   -0.583  3.963   0.050
H27   1.517   -1.043  1.359
H28   0.608   -3.117  0.375

**OC(O)Cc1ccc(Cl)cc1**

Relaxed:
atom  x (Å)   y (Å)   z (Å)
O1    -0.464  -1.135  2.359
C2    0.822   -1.242  1.799
O3    0.880   -2.266  0.848
C4    1.175   0.125   1.224
C5    0.335   0.480   0.029
C6    -0.946  1.013   0.182
C7    -1.736  1.303   -0.921
C8    -1.243  1.051   -2.195
Cl9   -2.226  1.407   -3.576
C10   0.025   0.519   -2.379
C11   0.805   0.237   -1.261
H12   -0.714  -2.010  2.667
H13   1.550   -1.526  2.561
H14   0.328   -2.000  0.104
H15   1.049   0.864   2.016
H16   2.228   0.105   0.944
H17   -1.330  1.194   1.176
H18   -2.727  1.717   -0.801
H19   0.394   0.334   -3.376
H20   1.797   -0.173  -1.398

26.3 kcal/mol higher:
atom  x (Å)   y (Å)   z (Å)
O1    -0.508  -1.183  2.337
C2    0.857   -1.239  1.839
O3    0.849   -2.272  0.841
C4    1.149   0.213   1.257
C5    0.290   0.403   0.010
C6    -0.997  1.059   0.187
C7    -1.748  1.286   -0.894
C8    -1.180  0.988   -2.146
Cl9   -2.171  1.330   -3.552
C10   0.014   0.412   -2.341
C11   0.778   0.206   -1.320
H12   -0.759  -2.070  2.611
H13   1.558   -1.550  2.538
H14   0.430   -2.014  0.045
H15   1.024   0.873   2.040
H16   2.164   0.149   0.961
H17   -1.299  1.226   1.199
H18   -2.722  1.690   -0.846
H19   0.390   0.346   -3.374
H20   1.820   -0.158  -1.398

**CN(CS)C(=O)CCO**

Relaxed:
atom  x (Å)   y (Å)   z (Å)
C1    1.489   1.471   0.219
N2    0.114   1.046   0.398
C3    -0.633  1.686   1.451
S4    -0.312  1.010   3.112
C5    -0.367  -0.145  -0.056
O6    -1.444  -0.578  0.343
C7    0.450   -0.900  -1.084
C8    -0.256  -2.179  -1.502
O9    -1.501  -1.921  -2.113
H10   1.879   1.111   -0.726
H11   2.124   1.113   1.032
H12   1.521   2.559   0.206
H13   -1.692  1.596   1.240
H14   -0.353  2.736   1.494
H15   -0.985  -0.126  2.896
H16   0.608   -0.263  -1.957
H17   1.432   -1.135  -0.668
H18   0.352   -2.704  -2.236
H19   -0.375  -2.829  -0.632
H20   -2.050  -1.544  -1.417

4.8 kcal/mol higher:
atom  x (Å)   y (Å)   z (Å)
C1    1.492   1.480   0.213
N2    0.123   1.026   0.413
C3    -0.630  1.693   1.477
S4    -0.301  1.005   3.090
C5    -0.362  -0.125  -0.058
O6    -1.457  -0.582  0.322
C7    0.462   -0.932  -1.067
C8    -0.261  -2.191  -1.509
O9    -1.467  -1.919  -2.125
H10   1.922   1.100   -0.718
H11   2.110   1.119   1.077
H12   1.492   2.550   0.166
H13   -1.689  1.597   1.230
H14   -0.377  2.741   1.471
H15   -0.965  -0.104  2.904
H16   0.593   -0.263  -1.958
H17   1.413   -1.125  -0.688
H18   0.355   -2.698  -2.229
H19   -0.392  -2.822  -0.643
H20   -2.060  -1.550  -1.437

**SCSSCc1ccco1**

68.3 kcal/mol higher:
atom  x (Å)   y (Å)   z (Å)
S1    -0.455  1.356   -3.128
C2    -0.821  1.504   -1.290
S3    0.497   2.471   -0.588
S4    -0.088  2.249   1.396
C5    0.738   0.680   1.998
C6    0.402   -0.493  1.222
C7    1.014   -1.181  0.248
C8    0.018   -2.035  -0.264
C9    -0.936  -1.924  0.385
O10   -0.830  -0.885  1.235
H11   0.465   0.293   -2.821
H12   -0.992  0.482   -0.941
H13   -1.750  1.995   -1.331
H14   1.930   0.829   1.897
H15   0.469   0.579   3.129
H16   2.084   -0.864  -0.254
H17   0.220   -2.852  -1.080
H18   -1.886  -2.394  0.365

Relaxed:
atom  x (Å)   y (Å)   z (Å)
S1    -0.471  1.290   -3.104
C2    -0.856  1.477   -1.355
S3    0.491   2.400   -0.553
S4    -0.018  2.292   1.407
C5    0.800   0.737   1.944
C6    0.403   -0.436  1.145
C7    1.028   -1.124  0.155
C8    0.088   -2.098  -0.315
C9    -1.033  -1.920  0.425
O10   -0.861  -0.913  1.322
H11   0.539   0.429   -2.929
H12   -0.984  0.509   -0.882
H13   -1.779  2.048   -1.296
H14   1.876   0.874   1.888
H15   0.505   0.626   2.988
H16   2.031   -0.952  -0.194
H17   0.229   -2.829  -1.091
H18   -1.988  -2.412  0.448

**CC#C/C=C\CC#N**

9.0 kcal/mol higher:
atom  x (Å)   y (Å)   z (Å)
C1    -0.077  1.334   2.863
C2    0.348   0.448   1.774
C3    0.686   -0.272  0.898
C4    1.084   -1.095  -0.183
C5    0.621   -1.033  -1.462
C6    -0.369  -0.027  -1.878
C7    -1.499  -0.535  -2.598
N8    -2.406  -1.085  -3.093
H9    -0.292  2.256   2.574
H10   -0.942  0.894   3.361
H11   0.699   1.346   3.620
H12   1.804   -1.879  -0.010
H13   0.967   -1.704  -2.204
H14   -0.714  0.585   -1.038
H15   0.113   0.713   -2.572

Relaxed:
atom  x (Å)   y (Å)   z (Å)
C1    -0.065  1.297   2.891
C2    0.343   0.442   1.781
C3    0.677   -0.267  0.861
C4    1.082   -1.116  -0.208
C5    0.625   -1.014  -1.464
C6    -0.366  0.023   -1.902
C7    -1.522  -0.581  -2.569
N8    -2.425  -1.070  -3.100
H9    -0.286  2.304   2.541
H10   -0.957  0.900   3.371
H11   0.724   1.359   3.637
H12   1.806   -1.887  0.024
H13   0.982   -1.706  -2.214
H14   -0.713  0.597   -1.044
H15   0.096   0.719   -2.604

**COP(=O)(OC)c1ccc(S(C)(=O)=O)cc1**

22.6 kcal/mol higher:
atom  x (Å)   y (Å)   z (Å)
C1    0.987   -2.094  -3.056
O2    1.714   -1.038  -2.411
P3    0.947   0.319   -2.116
O4    0.094   0.783   -3.207
O5    2.137   1.249   -1.677
C6    3.026   1.745   -2.691
C7    0.077   0.073   -0.573
C8    0.715   -0.511  0.526
C9    0.016   -0.705  1.710
C10   -1.319  -0.313  1.777
S11   -2.208  -0.550  3.288
C12   -1.898  0.946   4.176
O13   -1.580  -1.621  4.005
O14   -3.605  -0.594  2.977
C15   -1.970  0.255   0.689
C16   -1.263  0.447   -0.494
H17   0.016   -2.622  -2.171
H18   0.507   -1.722  -3.956
H19   1.712   -2.861  -3.301
H20   3.655   0.937   -3.058
H21   3.636   2.505   -2.217
H22   2.454   2.177   -3.509
H23   1.748   -0.816  0.451
H24   0.479   -1.175  2.565
H25   -2.428  0.844   5.121
H26   -0.830  1.043   4.346
H27   -2.288  1.784   3.606
H28   -3.014  0.518   0.767
H29   -1.742  0.876   -1.363

Relaxed:
atom  x (Å)   y (Å)   z (Å)
C1    0.987   -2.094  -3.056
O2    1.714   -1.038  -2.411
P3    0.947   0.319   -2.116
O4    0.094   0.783   -3.207
O5    2.137   1.249   -1.677
C6    3.026   1.745   -2.691
C7    0.077   0.073   -0.573
C8    0.715   -0.511  0.526
C9    0.016   -0.705  1.710
C10   -1.319  -0.313  1.777
S11   -2.208  -0.550  3.288
C12   -1.898  0.946   4.176
O13   -1.580  -1.621  4.005
O14   -3.605  -0.594  2.977
C15   -1.970  0.255   0.689
C16   -1.263  0.447   -0.494
H17   0.239   -2.501  -2.377
H18   0.507   -1.722  -3.956
H19   1.712   -2.861  -3.301
H20   3.655   0.937   -3.058
H21   3.636   2.505   -2.217
H22   2.454   2.177   -3.509
H23   1.748   -0.816  0.451
H24   0.479   -1.175  2.565
H25   -2.428  0.844   5.121
H26   -0.830  1.043   4.346
H27   -2.288  1.784   3.606
H28   -3.014  0.518   0.767
H29   -1.742  0.876   -1.363

**CN(C)CNC(=O)Cc1ccccc1**

8.9 kcal/mol higher:
atom  x (Å)   y (Å)   z (Å)
C1    -2.451  0.163   2.202
N2    -2.214  -1.138  1.584
C3    -0.994  -1.738  2.157
C4    -2.206  -1.112  0.158
N5    -1.127  -0.278  -0.419
C6    -1.341  1.005   -0.769
O7    -2.427  1.545   -0.756
C8    -0.106  1.769   -1.263
C9    1.205   1.034   -1.248
C10   1.873   0.926   -0.030
C11   3.076   0.205   -0.014
C12   3.605   -0.398  -1.150
C13   2.903   -0.209  -2.357
C14   1.733   0.489   -2.390
H15   -3.349  0.597   1.774
H16   -1.650  0.841   2.078
H17   -2.639  0.033   3.280
H18   -0.848  -2.729  1.687
H19   -0.124  -1.146  1.947
H20   -1.130  -1.866  3.199
H21   -2.044  -2.119  -0.239
H22   -3.135  -0.689  -0.171
H23   -0.218  -0.596  -0.482
H24   -0.340  2.112   -2.257
H25   -0.099  2.671   -0.649
H26   1.492   1.409   0.874
H27   3.644   0.151   0.921
H28   4.507   -0.876  -1.116
H29   3.323   -0.656  -3.272
H30   1.191   0.561   -3.378

Relaxed:
atom  x (Å)   y (Å)   z (Å)
C1    -2.468  0.146   2.202
N2    -2.217  -1.154  1.602
C3    -1.016  -1.754  2.148
C4    -2.193  -1.096  0.160
N5    -1.138  -0.270  -0.415
C6    -1.350  1.016   -0.790
O7    -2.444  1.552   -0.756
C8    -0.127  1.793   -1.275
C9    1.188   1.069   -1.239
C10   1.894   0.938   -0.041
C11   3.090   0.231   0.006
C12   3.600   -0.355  -1.149
C13   2.910   -0.225  -2.348
C14   1.711   0.481   -2.390
H15   -3.361  0.586   1.766
H16   -1.635  0.846   2.050
H17   -2.616  0.020   3.274
H18   -0.860  -2.738  1.706
H19   -0.115  -1.144  1.975
H20   -1.132  -1.877  3.223
H21   -2.073  -2.109  -0.221
H22   -3.134  -0.683  -0.193
H23   -0.198  -0.622  -0.457
H24   -0.362  2.119   -2.289
H25   -0.093  2.692   -0.660
H26   1.501   1.393   0.859
H27   3.625   0.141   0.941
H28   4.531   -0.904  -1.114
H29   3.304   -0.669  -3.252
H30   1.177   0.581   -3.326